Calculated conformers (isolated molecules, atoms numbered as in the SMILES, hydrogens last, machine-learned potential, ±0.004 eV)

**CC(=O)CO/C=C/P(C)C**

| conformer | shape | ΔE (eV) |
| --- | --- | --- |
| 1 | C1-C2-C4-O5 -28°; C2-C4-O5-C6 -73°; C4-O5-C6-C7 3°; C6-C7-P8-C9 -129° | 0.000 |
| 2 | C1-C2-C4-O5 6°; C2-C4-O5-C6 -179°; C4-O5-C6-C7 1°; C6-C7-P8-C9 131° | 0.022 |
| 3 | C1-C2-C4-O5 -25°; C2-C4-O5-C6 -74°; C4-O5-C6-C7 2°; C6-C7-P8-C9 46° | 0.161 |

**O=[N+]([O-])[C@H]1CN[C@H]2SCNC[C@H]2[C@H]1/C=N\c1cccnc1**

| conformer | shape | ΔE (eV) |
| --- | --- | --- |
| 1 | O1-N2-C4-C5 9°; C12-C13-C14-N15 -152°; C14-N15-C16-C17 -104°; N2 on C4 axial; S8 on C7 equatorial; C11 on C12 axial; C14 on C13 equatorial; N6 on C7 axial; C13 on C12 equatorial | 0.000 |
| 2 | O1-N2-C4-C5 164°; C12-C13-C14-N15 -107°; C14-N15-C16-C17 -77° | 0.002 |
| 3 | O1-N2-C4-C5 -9°; C12-C13-C14-N15 -115°; C14-N15-C16-C17 -109°; N2 on C4 axial; S8 on C7 equatorial; C11 on C12 axial; C14 on C13 equatorial; N6 on C7 axial; C13 on C12 equatorial | 0.020 |
| 4 | O1-N2-C4-C5 -11°; C12-C13-C14-N15 -102°; C14-N15-C16-C17 115° | 0.026 |

**O=[N+]([O-])[C@H]1CN[C@H]2SCNC[C@H]2[C@@H]1/C=N/c1cccnc1**

| conformer | shape | ΔE (eV) |
| --- | --- | --- |
| 1 | O1-N2-C4-C5 -108°; C12-C13-C14-N15 -82°; C14-N15-C16-C17 -137°; N2 on C4 equatorial; S8 on C7 axial; C11 on C12 equatorial; C14 on C13 equatorial; N6 on C7 equatorial; C13 on C12 axial | 0.000 |
| 2 | O1-N2-C4-C5 125°; C12-C13-C14-N15 -29°; C14-N15-C16-C17 44°; N2 on C4 equatorial; S8 on C7 axial; C11 on C12 equatorial; C14 on C13 equatorial; N6 on C7 equatorial; C13 on C12 axial | 0.027 |
| 3 | O1-N2-C4-C5 -179°; C12-C13-C14-N15 -128°; C14-N15-C16-C17 136°; N2 on C4 axial; S8 on C7 equatorial; C11 on C12 axial; C14 on C13 axial; N6 on C7 axial; C13 on C12 equatorial | 0.055 |
| 4 | O1-N2-C4-C5 156°; C12-C13-C14-N15 108°; C14-N15-C16-C17 -47° | 0.085 |
| 5 | O1-N2-C4-C5 -104°; C12-C13-C14-N15 -98°; C14-N15-C16-C17 47° | 0.132 |

**O=[N+]([O-])[C@H]1CN[C@H]2SCNC[C@@H]2[C@H]1/C=N/c1cccnc1**

| conformer | shape | ΔE (eV) |
| --- | --- | --- |
| 1 | O1-N2-C4-C5 -29°; C12-C13-C14-N15 -133°; C14-N15-C16-C17 43°; N2 on C4 axial; S8 on C7 equatorial; C11 on C12 equatorial; C14 on C13 equatorial; N6 on C7 equatorial; C13 on C12 equatorial | 0.000 |
| 2 | O1-N2-C4-C5 -36°; C12-C13-C14-N15 16°; C14-N15-C16-C17 137°; N2 on C4 axial; S8 on C7 equatorial; C11 on C12 equatorial; C14 on C13 equatorial; N6 on C7 equatorial; C13 on C12 equatorial | 0.054 |
| 3 | O1-N2-C4-C5 -127°; C12-C13-C14-N15 -164°; C14-N15-C16-C17 -138° | 0.134 |
| 4 | O1-N2-C4-C5 157°; C12-C13-C14-N15 9°; C14-N15-C16-C17 -45° | 0.145 |
| 5 | O1-N2-C4-C5 -124°; C12-C13-C14-N15 -164°; C14-N15-C16-C17 135° | 0.152 |

**O=[N+]([O-])[C@H]1CN[C@H]2SCNC[C@@H]2[C@H]1/C=N\c1cccnc1**

| conformer | shape | ΔE (eV) |
| --- | --- | --- |
| 1 | O1-N2-C4-C5 -123°; C12-C13-C14-N15 -154°; C14-N15-C16-C17 -109°; N2 on C4 axial; S8 on C7 equatorial; C11 on C12 equatorial; C14 on C13 equatorial; N6 on C7 equatorial; C13 on C12 equatorial | 0.000 |
| 2 | O1-N2-C4-C5 -123°; C12-C13-C14-N15 -152°; C14-N15-C16-C17 -105°; N2 on C4 axial; S8 on C7 equatorial; C11 on C12 equatorial; C14 on C13 equatorial; N6 on C7 equatorial; C13 on C12 equatorial | 0.001 |
| 3 | O1-N2-C4-C5 -63°; C12-C13-C14-N15 -122°; C14-N15-C16-C17 110°; N2 on C4 axial; S8 on C7 equatorial; C11 on C12 equatorial; C14 on C13 equatorial; N6 on C7 equatorial; C13 on C12 equatorial | 0.006 |
| 4 | O1-N2-C4-C5 111°; C12-C13-C14-N15 -143°; C14-N15-C16-C17 -99°; N2 on C4 axial; S8 on C7 equatorial; C11 on C12 equatorial; C14 on C13 equatorial; N6 on C7 equatorial; C13 on C12 equatorial | 0.008 |
| 5 | O1-N2-C4-C5 128°; C12-C13-C14-N15 -137°; C14-N15-C16-C17 -98°; N2 on C4 axial; S8 on C7 equatorial; C11 on C12 equatorial; C14 on C13 equatorial; N6 on C7 equatorial; C13 on C12 equatorial | 0.011 |

**C[Si](C)(C)c1cccc(/C=C/C=O)c1**

| conformer | shape | ΔE (eV) |
| --- | --- | --- |
| 1 | C1-Si2-C5-C6 -176°; C8-C9-C10-C11 180°; C10-C11-C12-O13 -180° | 0.000 |
| 2 | C1-Si2-C5-C6 -3°; C8-C9-C10-C11 -1°; C10-C11-C12-O13 180° | 0.001 |
| 3 | C1-Si2-C5-C6 8°; C8-C9-C10-C11 -179°; C10-C11-C12-O13 180° | 0.005 |
| 4 | C1-Si2-C5-C6 -124°; C8-C9-C10-C11 -1°; C10-C11-C12-O13 -1° | 0.089 |
| 5 | C1-Si2-C5-C6 -177°; C8-C9-C10-C11 -179°; C10-C11-C12-O13 0° | 0.089 |